**Isomers (calculated, gas phase, 298.15 K)**

C8H10O2S2 (±0.01 eV)

| isomer | relative enthalpy (eV) |
| --- | --- |
| C[S@@](=O)c1ccc([S@](C)=O)cc1 | 0.000 |
| C[S@](=O)c1ccc([S@](C)=O)cc1 | 0.006 |

C8H7NO3S (±0.01 eV)

| isomer | relative enthalpy (eV) |
| --- | --- |
| O=C(O)c1cccc(S/C=N\O)c1 | 0.000 |
| O=C(O)c1cccc(S/C=N/O)c1 | 0.126 |

C7H13NO (±0.008 eV)

| isomer | relative enthalpy (eV) |
| --- | --- |
| C=C/C(CCOC)=N/C | 0.000 |
| C=C/C(CCOC)=N\C | 0.008 |

C8H15NO4 (±0.02 eV)

| isomer | relative enthalpy (eV) |
| --- | --- |
| CC(C)(C)CNC(=O)OCC(=O)O | 0.000 |
| C[C@H](CCN)OC(=O)CCC(=O)O | 0.166 |
| CC(=O)OCNC(=O)OCC(C)C | 0.186 |
| C[C@H](CC(N)=O)OC(=O)CCCO | 0.293 |
| C[C@H](CCC(=O)O)OC(=O)CCN | 0.311 |
| C[C@H](CC(=O)O)OC(=O)CN(C)C | 0.910 |
| CC[C@H](OC(C)=O)C(=O)NCOC | 0.957 |
| COC[C@H](C)OC(=O)CNC(C)=O | 1.064 |
| COCC(=O)O[C@H](C)CNC(C)=O | 1.100 |
| COCC/C(=N\CCC(=O)O)OC | 1.866 |
| COC[C@H](OC)C(=O)NCC(C)=O | 2.010 |
| COCC/N=C(\COC(C)=O)OC | 2.353 |